Conformers, computed (gas phase, atoms numbered as in the SMILES, hydrogens last, ±0.4 kJ/mol)

CN(C)c1ncccc1C(C)(C)C:

conformer: shape | energy above the lowest (kJ/mol)
1: C1-N2-C4-N5 62°; C8-C9-C10-C11 0° | 0.0
2: C1-N2-C4-N5 23°; C8-C9-C10-C11 -167° | 12.7

CN(C)c1ncccc1C(F)F:

1: C1-N2-C4-N5 116°; C8-C9-C10-F11 35° | 0.0
2: C1-N2-C4-N5 8°; C8-C9-C10-F11 -142° | 10.3

COC(=O)c1ccccn1 (2-methoxycarbonylpyridine):

1: C1-O2-C3-O4 0°; O2-C3-C5-C6 -180° | 0.0
2: C1-O2-C3-O4 0°; O2-C3-C5-C6 -1° | 5.6
3: C1-O2-C3-O4 165°; O2-C3-C5-C6 148° | 30.9

COC(=O)c1cccnc1C(=O)O:

1: C1-O2-C3-O4 -10°; O2-C3-C5-C6 108°; N9-C10-C11-O12 173°; C10-C11-O13-H20 2°; hydrogen bond O13-H···N9 1.97 Å | 0.0
2: C1-O2-C3-O4 6°; O2-C3-C5-C6 -149°; N9-C10-C11-O12 -118°; C10-C11-O13-H20 -177° | 13.5
3: C1-O2-C3-O4 -9°; O2-C3-C5-C6 130°; N9-C10-C11-O12 141°; C10-C11-O13-H20 178° | 13.7
4: C1-O2-C3-O4 0°; O2-C3-C5-C6 -12°; N9-C10-C11-O12 96°; C10-C11-O13-H20 179° | 14.4

COC(=O)c1cccnc1C(C)(C)C:

1: C1-O2-C3-O4 1°; O2-C3-C5-C6 -58°; N9-C10-C11-C12 138° | 0.0
2: C1-O2-C3-O4 4°; O2-C3-C5-C6 -120°; N9-C10-C11-C12 -145° | 1.5

COC(=O)c1cccnc1N(C)C:

1: C1-O2-C3-O4 3°; O2-C3-C5-C6 32°; N9-C10-N11-C12 8° | 0.0
2: C1-O2-C3-O4 -2°; O2-C3-C5-C6 142°; N9-C10-N11-C12 145° | 2.3